Reaction energies (calculated, gas phase, 298.15 K, ±0.7 kcal/mol):

reaction                                                                                        ΔH (kcal/mol)  ΔG (kcal/mol)
O=C(CCl)Nc1cc(Cl)on1 + Cl (hydrogen chloride) -> CC(=O)Nc1cc(Cl)on1 + ClCl (chlorine)           25.9           24.6
CC (ethane) + O=CNc1cc(Cl)on1 -> CC(=O)Nc1cc(Cl)on1 + C (methane)                               -9.3           -9.2
CC(=O)O (acetic acid) + Nc1cc(Cl)on1 -> CC(=O)Nc1cc(Cl)on1 + O (water)                          -1.4           -0.3
CC(=O)Nc1noc(Cl)c1[N+](=O)[O-] + O (water) -> CC(=O)Nc1cc(Cl)on1 + O[N+](=O)[O-] (nitric acid)  20.1           17.8
CC(=O)Nc1noc(Cl)c1Cl + Cl (hydrogen chloride) -> CC(=O)Nc1cc(Cl)on1 + ClCl (chlorine)           21.7           20.7